**Calculated conformers (gas phase, atoms numbered as in the SMILES, hydrogens last, ±0.4 kJ/mol)**

COc1ccccc1/N=N/c1nnc(C)cc1Cl:

{"conformer": "1", "shape": "C1-O2-C3-C4 157°; C7-C8-N9-N10 -9°; N9-N10-C11-N12 38°", "relative_energy_kj_per_mol": 0.00}
{"conformer": "2", "shape": "C1-O2-C3-C4 -1°; C7-C8-N9-N10 -15°; N9-N10-C11-N12 44°", "relative_energy_kj_per_mol": 0.76}
{"conformer": "3", "shape": "C1-O2-C3-C4 -121°; C7-C8-N9-N10 11°; N9-N10-C11-N12 -43°", "relative_energy_kj_per_mol": 1.78}
{"conformer": "4", "shape": "C1-O2-C3-C4 1°; C7-C8-N9-N10 166°; N9-N10-C11-N12 45°", "relative_energy_kj_per_mol": 8.25}

O=C(O)[C@@H]1C=CCCC1:

{"conformer": "1", "shape": "O1-C2-O3-H10 -1°; O1-C2-C4-C5 121°", "relative_energy_kj_per_mol": 0.00}
{"conformer": "2", "shape": "O1-C2-O3-H10 -1°; O1-C2-C4-C5 115°", "relative_energy_kj_per_mol": 1.64}
{"conformer": "3", "shape": "O1-C2-O3-H10 1°; O1-C2-C4-C5 15°", "relative_energy_kj_per_mol": 5.07}
{"conformer": "4", "shape": "O1-C2-O3-H10 -180°; O1-C2-C4-C5 -164°", "relative_energy_kj_per_mol": 14.45}
{"conformer": "5", "shape": "O1-C2-O3-H10 178°; O1-C2-C4-C5 -145°", "relative_energy_kj_per_mol": 17.36}

CC(=O)[C@@]1(F)CCC[C@@H]([C@@H](O)c2cccnc2)C1:

{"conformer": "1", "shape": "C1-C2-C4-F5 3°; C8-C9-C10-O11 180°; C9-C10-O11-H30 174°; C9-C10-C12-C13 110°; C2 on C4 equatorial; F5 on C4 axial; C10 on C9 equatorial", "relative_energy_kj_per_mol": 0.00}
{"conformer": "2", "shape": "C1-C2-C4-F5 -6°; C8-C9-C10-O11 -64°; C9-C10-O11-H30 179°; C9-C10-C12-C13 91°; C2 on C4 equatorial; F5 on C4 axial; C10 on C9 equatorial", "relative_energy_kj_per_mol": 2.05}
{"conformer": "3", "shape": "C1-C2-C4-F5 8°; C8-C9-C10-O11 64°; C9-C10-O11-H30 -64°; C9-C10-C12-C13 -108°; C2 on C4 equatorial; F5 on C4 axial; C10 on C9 equatorial", "relative_energy_kj_per_mol": 2.08}
{"conformer": "4", "shape": "C1-C2-C4-F5 -2°; C8-C9-C10-O11 180°; C9-C10-O11-H30 -67°; C9-C10-C12-C13 -74°; C2 on C4 equatorial; F5 on C4 axial; C10 on C9 equatorial", "relative_energy_kj_per_mol": 4.42}

CC(=O)[C@@]1(F)CCC[C@H]([C@@H](O)c2cccnc2)C1:

{"conformer": "1", "shape": "C1-C2-C4-F5 8°; C8-C9-C10-O11 -60°; C9-C10-O11-H30 -175°; C9-C10-C12-C13 -95°; C2 on C4 axial; F5 on C4 equatorial; C10 on C9 equatorial", "relative_energy_kj_per_mol": 0.00}
{"conformer": "2", "shape": "C1-C2-C4-F5 -18°; C8-C9-C10-O11 -63°; C9-C10-O11-H30 57°; C9-C10-C12-C13 -126°; C2 on C4 axial; F5 on C4 equatorial; C10 on C9 equatorial", "relative_energy_kj_per_mol": 5.31}
{"conformer": "3", "shape": "C1-C2-C4-F5 -6°; C8-C9-C10-O11 -63°; C9-C10-O11-H30 60°; C9-C10-C12-C13 56°; C2 on C4 axial; F5 on C4 equatorial; C10 on C9 equatorial", "relative_energy_kj_per_mol": 5.36}
{"conformer": "4", "shape": "C1-C2-C4-F5 58°; C8-C9-C10-O11 61°; C9-C10-O11-H30 -56°; C9-C10-C12-C13 106°; C2 on C4 axial; F5 on C4 equatorial; C10 on C9 equatorial", "relative_energy_kj_per_mol": 6.52}
{"conformer": "5", "shape": "C1-C2-C4-F5 -11°; C8-C9-C10-O11 61°; C9-C10-O11-H30 178°; C9-C10-C12-C13 -70°", "relative_energy_kj_per_mol": 13.58}

CS[C@@H]1C[C@@H](N(N)C(C)(C)C)C[C@H]1C:

{"conformer": "1", "shape": "C1-S2-C3-C4 69°; C4-C5-N6-N7 62°; C5-N6-N7-H22 95°; C5-N6-C8-C9 171°", "relative_energy_kj_per_mol": 0.00}
{"conformer": "2", "shape": "C1-S2-C3-C4 62°; C4-C5-N6-N7 60°; C5-N6-N7-H22 81°; C5-N6-C8-C9 -44°", "relative_energy_kj_per_mol": 1.29}
{"conformer": "3", "shape": "C1-S2-C3-C4 -175°; C4-C5-N6-N7 67°; C5-N6-N7-H22 -83°; C5-N6-C8-C9 49°", "relative_energy_kj_per_mol": 2.90}
{"conformer": "4", "shape": "C1-S2-C3-C4 -69°; C4-C5-N6-N7 64°; C5-N6-N7-H22 -82°; C5-N6-C8-C9 43°", "relative_energy_kj_per_mol": 3.07}
{"conformer": "5", "shape": "C1-S2-C3-C4 179°; C4-C5-N6-N7 61°; C5-N6-N7-H22 39°; C5-N6-C8-C9 43°", "relative_energy_kj_per_mol": 5.07}

CS[C@@H]1C[C@H](N(N)C(C)(C)C)C[C@@H]1C:

{"conformer": "1", "shape": "C1-S2-C3-C4 -66°; C4-C5-N6-N7 -62°; C5-N6-N7-H22 -27°; C5-N6-C8-C9 -47°", "relative_energy_kj_per_mol": 0.00}
{"conformer": "2", "shape": "C1-S2-C3-C4 -156°; C4-C5-N6-N7 -62°; C5-N6-N7-H22 -37°; C5-N6-C8-C9 77°", "relative_energy_kj_per_mol": 0.32}
{"conformer": "3", "shape": "C1-S2-C3-C4 -178°; C4-C5-N6-N7 -70°; C5-N6-N7-H22 -94°; C5-N6-C8-C9 -59°", "relative_energy_kj_per_mol": 1.83}
{"conformer": "4", "shape": "C1-S2-C3-C4 -177°; C4-C5-N6-N7 -52°; C5-N6-N7-H22 93°; C5-N6-C8-C9 -64°", "relative_energy_kj_per_mol": 3.90}
{"conformer": "5", "shape": "C1-S2-C3-C4 -70°; C4-C5-N6-N7 -59°; C5-N6-N7-H22 39°; C5-N6-C8-C9 44°", "relative_energy_kj_per_mol": 6.19}